# Proton affinities (computed, isolated molecules, 298.15 K, machine-learned potential, ±0.5 kcal/mol)

## CC(S)CCCN

ion formed: atom | proton affinity (kcal/mol)
CC(S)CCC[NH3+]: N | 227.4
CC([SH2+])CCCN: S | 202.4

## OB(O)n1cccc1

OB([OH2+])n1cccc1: O | 175.9

## CC(=O)CCC(C)F

CC(=[OH+])CCC(C)F: O | 205.6

## CN(C)C(=O)CCN

CN(C)C(=O)CC[NH3+]: N | 233.8
CN(C)C(=[OH+])CCN: O | 233.6

## C=CC1CC1CO

C=CC1CC1C[OH2+]: O | 196.0

## C=CC1(C)SC1C#N

C=CC1(C)SC1C#[NH+]: N | 191.3
C=CC1(C)[SH+]C1C#N: S | 188.6

## O=COc1ncncn1

O=COc1ncnc[nH+]1: N | 202.6
O=COc1nc[nH+]cn1: N | 200.8
[OH+]=COc1ncncn1: O | 184.4

## CCC(=O)C=CCCN

CCC(=O)C=CCC[NH3+]: N | 232.3
CCC(=[OH+])C=CCCN: O | 210.0